**Geometry (computed, isolated molecules, Å, at the energy minimum)**

22
C10H10O2
H -1.5831 -1.1917 -3.2606
H -0.7194 0.6163 -0.2340
C -0.3620 1.1081 2.5185
H -0.3445 -1.3706 4.6838
O -0.5621 -1.1104 2.6417
C 0.0794 -0.0927 -2.5972
H 2.9564 0.5843 -3.8691
H -0.9058 -2.3732 0.4995
H 3.0521 1.0278 -2.1640
C -1.2061 -0.7444 -2.3447
H 2.2953 2.1247 -3.3185
C 2.4294 1.0774 -3.0551
H -1.9390 -0.0155 -1.9887
H -0.0762 1.3464 4.7428
C -0.3656 -0.6336 3.9032
O -1.1182 -1.8197 -1.4204
C -0.9149 -1.4912 -0.1228
C 1.1401 0.4401 -2.8099
H -0.3146 2.1034 2.1136
C -0.2371 0.7136 3.8887
C -0.7465 -0.2642 0.3897
C -0.5576 -0.0350 1.8034

Structure: CC#CCO/C=C/c1ccco1